# Conformers of COC(=O)c1c[nH]c2cc(C(F)(F)F)ccc12, calculated (gas phase, atoms numbered as in the SMILES, hydrogens last, from a machine-learned potential, ±0.4 kJ/mol)

| conformer | shape | energy above the lowest (kJ/mol) |
| --- | --- | --- |
| 1 | C1-O2-C3-O4 0°; O2-C3-C5-C6 -1°; C9-C10-C11-F12 -121° | 0.00 |
| 2 | C1-O2-C3-O4 0°; O2-C3-C5-C6 -179°; C9-C10-C11-F12 -115° | 1.20 |